Computed enthalpies of isomers (gas phase, 298.15 K)

C14H15NO (±0.3 kcal/mol)

| isomer | ΔH relative to the lowest isomer listed (kcal/mol) |
| --- | --- |
| Cc1ccc([C@H]2CC[C@H](CC#N)C2=O)cc1 | 0.0 |
| Cc1ccc([C@H]2CC[C@@H](CC#N)C2=O)cc1 | 0.2 |

C10H7ClO (±0.2 kcal/mol)

| isomer | ΔH relative to the lowest isomer listed (kcal/mol) |
| --- | --- |
| O=C=C/C=C/c1ccc(Cl)cc1 | 0.0 |
| O=C=C/C=C\c1ccc(Cl)cc1 | 2.6 |

C7H15NO (±0.4 kcal/mol)

| isomer | ΔH relative to the lowest isomer listed (kcal/mol) |
| --- | --- |
| CN(C=O)CC(C)(C)C | 0.0 |
| CCN(C=O)CC(C)C | 0.0 |
| CC(=N)OCC(C)(C)C | 4.1 |
| CCOC(=N)CC(C)C | 6.7 |
| CC(=O)CNCC(C)C | 11.0 |
| CC(C)(C)CNCC=O | 16.1 |
| C[C@H](CC(C)(C)C)N=O | 51.1 |
| CCC[C@H](N=O)C(C)C | 53.2 |

C13H11N (±0.6 kcal/mol)

| isomer | ΔH relative to the lowest isomer listed (kcal/mol) |
| --- | --- |
| N#C/C=C/C=C/C=C/c1ccccc1 | 0.0 |
| C=C/C=C/C=C/c1ccc(C#N)cc1 | 1.0 |
| C=C(C)C=C=Cc1ccc(C#N)cc1 | 13.9 |
| CC#C/C=C\Cc1ccc(C#N)cc1 | 17.6 |
| C=CCC=C=Cc1ccc(C#N)cc1 | 21.4 |
| C#CC/C=C/Cc1ccc(C#N)cc1 | 24.8 |
| N#Cc1ccc(C=C=CC2CC2)cc1 | 26.4 |
| C#C/C=C/C=C/C=C/c1ccncc1 | 38.3 |